## Conformers, calculated (gas phase, atoms numbered as in the SMILES, hydrogens last, ±0.4 kJ/mol)

### N#CCc1cccc(CO)c1

conformer: shape | ΔE (kJ/mol)
- 1: C2-C3-C4-C5 -2°; C7-C8-C9-O10 -141°; C8-C9-O10-H19 60° | 0.0
- 2: C2-C3-C4-C5 81°; C7-C8-C9-O10 -146°; C8-C9-O10-H19 61° | 2.0
- 3: C2-C3-C4-C5 -178°; C7-C8-C9-O10 2°; C8-C9-O10-H19 180° | 2.2
- 4: C2-C3-C4-C5 -90°; C7-C8-C9-O10 -172°; C8-C9-O10-H19 -176° | 4.8

### N#CCc1cccc(Cc2ccccc2)c1

- 1: C2-C3-C4-C5 -2°; C7-C8-C9-C10 -137°; C8-C9-C10-C11 63° | 0.0
- 2: C2-C3-C4-C5 -154°; C7-C8-C9-C10 63°; C8-C9-C10-C11 -124° | 0.5
- 3: C2-C3-C4-C5 -2°; C7-C8-C9-C10 -62°; C8-C9-C10-C11 110° | 1.1
- 4: C2-C3-C4-C5 112°; C7-C8-C9-C10 128°; C8-C9-C10-C11 -64° | 1.8
- 5: C2-C3-C4-C5 81°; C7-C8-C9-C10 125°; C8-C9-C10-C11 121° | 2.1

### N#CCc1cccc(O)c1

- 1: C2-C3-C4-C5 178°; C7-C8-O9-H16 180° | 0.0
- 2: C2-C3-C4-C5 81°; C7-C8-O9-H16 -1° | 4.0

### N#CCc1cccc(S)c1

- 1: C2-C3-C4-C5 -4°; C7-C8-S9-H16 2° | 0.0
- 2: C2-C3-C4-C5 98°; C7-C8-S9-H16 -175° | 2.7
- 3: C2-C3-C4-C5 82°; C7-C8-S9-H16 -1° | 2.7
- 4: C2-C3-C4-C5 83°; C7-C8-S9-H16 -176° | 2.8

### N#Cc1ccc(-c2cccc(C(=O)O)c2)cc1

- 1: C5-C6-C7-C8 38°; C10-C11-C12-O13 -179°; C11-C12-O14-H23 180° | 0.0
- 2: C5-C6-C7-C8 41°; C10-C11-C12-O13 1°; C11-C12-O14-H23 180° | 0.4
- 3: C5-C6-C7-C8 142°; C10-C11-C12-O13 -159°; C11-C12-O14-H23 7° | 26.0
- 4: C5-C6-C7-C8 140°; C10-C11-C12-O13 -21°; C11-C12-O14-H23 -8° | 27.2

### N#Cc1ccc(-c2cccc(CF)c2)cc1

- 1: C5-C6-C7-C8 142°; C10-C11-C12-F13 -174° | 0.0
- 2: C5-C6-C7-C8 -39°; C10-C11-C12-F13 -8° | 0.9